Pair of linked rings of single atoms of O, O24, calculated

Start (Å):
O (2.45, -0.04, 0.03); O (2.04, 1.19, -0.01); O (1.12, 2.09, -0.07); O (0.10, 2.41, 0.07); O (-1.15, 2.20, -0.07); O (-2.13, 1.20, 0.01); O (-2.47, 0.01, -0.10); O (-2.09, -1.25, 0.03); O (-1.34, -2.07, 0.00); O (0.21, -2.37, 0.00); O (1.13, -2.15, -0.01); O (2.09, -1.16, -0.08); O (5.09, 0.01, 0.02); O (4.60, -0.01, 1.26); O (3.60, -0.03, 2.07); O (2.54, 0.01, 2.42); O (1.35, -0.01, 2.17); O (0.46, 0.04, 1.15); O (0.15, 0.05, -0.05); O (0.50, -0.04, -1.20); O (1.32, 0.08, -2.13); O (2.45, -0.06, -2.45); O (3.69, 0.04, -2.08); O (4.61, 0.03, -1.21)

Relaxed: 6 O3 and 3 O2
Energy released: 1587 kcal/mol, ±2%

Heated to 2200 K, 1.5 ps at each temperature: 5 O3, 4 O2 (oxygen) and O